# Computed geometry (isolated molecules, Å, at the energy minimum)

20
C5H11N3S
N 1.1867 0.0165 1.3289
H 1.4595 0.3021 -0.7430
H -1.7802 -1.3592 -1.8087
H -0.2633 -0.6861 -2.4380
H -0.5228 1.7065 -0.9693
H -1.0026 -0.9107 0.5091
H 2.1678 -0.0646 1.5698
C 0.7832 1.4348 1.4215
S 1.4549 -2.0736 -0.5533
H 1.3615 2.0540 0.7225
H -1.1704 1.1893 1.8291
C 0.9607 -0.3893 -0.0474
C -0.7330 -1.1667 -1.5776
H 0.9786 1.7806 2.4338
H -2.0714 1.1918 -0.3070
C -0.5364 -0.3515 -0.3097
H -0.6110 -2.9627 -0.6524
N -0.0559 -2.4504 -1.3296
C -0.9920 1.0963 -0.1932
N -0.6141 1.6428 1.1146
SMILES: C1NC[C@H]2CNS[C@@H]2N1

34
C13H20O
H -1.3186 0.1799 3.6256
C 1.8593 -2.2632 -0.5856
H -3.7092 -0.6095 -2.9271
C -2.9735 -0.0457 -2.3715
C -1.0695 1.4303 -0.9336
H -0.4739 2.5935 0.7500
H 2.5933 -0.1561 2.0980
H 3.1842 -0.5977 -0.2641
C 1.9308 -0.7737 1.4867
H -4.1431 0.0238 -0.5734
C -2.2699 1.0435 -0.3392
C 2.7106 -1.3855 0.3243
C -0.0254 2.1796 -0.1513
H -0.1824 -1.1467 3.3354
H -1.4590 -0.7993 2.1477
H -1.5844 0.0658 -4.0053
H 3.5250 -1.9823 0.7386
H -2.4574 1.3169 0.6915
C -1.7790 0.3340 -2.9762
H 1.1029 -1.6847 -1.1165
H 1.5740 -1.5848 2.1261
C -0.7585 -0.3496 2.8590
C 0.7406 0.0870 1.0769
H 1.8818 1.8708 0.8115
C -3.2166 0.3120 -1.0504
H 0.0880 1.3615 -2.7400
H 1.6540 0.9295 -0.6587
C 1.1534 1.2863 0.2437
H 2.4753 -2.7637 -1.3316
H 0.3498 3.0140 -0.7470
C -0.8374 1.0650 -2.2609
O 0.0657 0.5987 2.2217
H 0.0262 -0.5176 0.5043
H 1.3426 -3.0319 -0.0086
SMILES: CCC[C@H](CCc1ccccc1)OC

24
C7H10F3NO3
F -3.3630 2.1727 0.3473
N 3.2499 0.1511 0.5785
H 0.5632 1.8031 -0.2724
H -1.0265 -2.2667 1.2155
C -0.9615 -2.0650 0.1477
O 2.5071 -0.0519 -1.5563
C 2.3014 -0.0484 -0.3581
O -1.9411 -1.0882 -0.1837
H -1.2664 -2.9571 -0.3989
C 0.0088 0.8669 -0.3322
H -0.1799 0.6845 -1.3890
H -1.1301 1.6243 1.3490
H 4.1909 0.3198 0.2755
F 0.9245 -0.2269 1.5764
H 3.0178 0.1506 1.5528
C 0.4369 -1.6568 -0.2738
H 0.5169 -1.6600 -1.3603
C -2.3044 1.8118 -0.4110
O -1.8856 -0.1358 0.9117
C -1.2961 1.0551 0.4328
H -2.6650 1.2294 -1.2578
H 1.1483 -2.3938 0.1060
F -1.7314 2.9553 -0.8764
C 0.8853 -0.2743 0.1765
SMILES: NC(=O)[C@]1(F)CCOO[C@H](C(F)F)C1

24
C7H10F3NO3
N -1.2171 -1.6218 -2.5791
O -0.1597 1.3362 1.7970
C 2.4667 -0.0828 1.5624
C 1.4446 0.2937 0.5066
C 0.3898 -0.7944 0.3819
H -1.6650 2.5594 1.0740
C -0.4762 -0.6855 -1.9556
H 2.0453 -0.0932 2.5672
C -1.3892 1.5034 1.0864
H -2.3434 1.0157 -0.7555
F -1.8412 -1.3165 -0.1061
H -1.9183 -2.1356 -2.0816
F 2.9758 -1.3152 1.2897
C -1.3355 0.9844 -0.3376
H 0.8681 -1.6900 -0.0121
F 3.4964 0.7915 1.5366
H -2.1102 0.9548 1.6937
C -0.8143 -0.4354 -0.4887
O 0.9086 1.5703 0.8468
H 0.0003 -1.0350 1.3694
H -0.9987 -1.8447 -3.5325
O 0.4232 -0.0556 -2.4804
H -0.7062 1.6334 -0.9405
H 1.9561 0.4629 -0.4419
SMILES: NC(=O)[C@]1(F)CCOO[C@@H](C(F)F)C1

47
C20H25NO
H -0.4532 2.8790 1.1894
C 0.2988 -0.4751 -1.2406
H 0.3464 4.3690 -3.2102
C 0.5206 2.8905 0.6908
C 2.4256 -3.5299 2.1039
H -2.6096 3.6251 -3.3421
H 0.8621 -5.4178 4.4409
C 1.3891 -2.0129 0.4334
H -2.1595 1.3890 -2.6249
C -0.1634 1.9082 -2.0044
C -1.5249 -4.4816 3.6066
C -1.1589 1.4732 -3.0743
H -1.4503 -5.2059 4.4144
C -0.0996 0.9441 -0.8143
C 0.2576 -1.4505 -0.1018
H 1.3024 -0.4539 -1.6734
C -1.5974 3.6693 -3.7669
H 1.2477 3.2429 1.4240
H -1.5150 3.2652 -1.0693
H -0.9792 5.2396 -2.4355
H -1.6330 4.2692 -4.6740
C 2.2581 -4.4081 3.1402
H 1.8813 1.4722 -0.1796
C 1.2925 -2.9202 1.5120
O -1.1972 2.3724 -4.1679
C 0.9658 -4.7154 3.6245
H -0.3865 -0.8399 -2.0057
H 2.3627 -1.7639 0.0307
H 0.8844 0.8038 1.1016
H -2.0992 -2.7737 1.7261
H 0.8294 1.9476 -2.4735
C -0.6368 4.2496 -2.7470
H -2.1545 -4.9083 2.8255
C 0.8691 1.4769 0.2426
C -0.1591 -4.1429 3.0823
H -2.0344 -3.5973 3.9900
N -0.9883 -1.7298 0.3782
C -0.5243 3.3245 -1.5425
C 0.4598 3.8353 -0.5012
H -0.8974 0.5099 -3.5043
H 3.4115 -3.2931 1.7272
C -1.0924 -2.5750 1.3782
H 3.1185 -4.8779 3.5958
H 1.4522 3.9135 -0.9583
H 0.1754 4.8417 -0.1848
C 0.0023 -3.2225 2.0055
H -1.0990 0.8837 -0.3671
SMILES: Cc1cccc2cc(C[C@H]3CCC[C@H]4CCOC[C@@H]43)ncc12

47
C20H25NO
C 3.0677 -1.8770 -2.2525
C 2.1807 -0.6718 -1.9772
N -0.8660 -0.8503 1.9823
H 0.8044 0.9617 0.6328
C 2.1209 -0.4038 -0.4696
H 0.8713 1.7349 -3.3058
H -4.0331 2.6806 4.4480
C -3.3450 1.9124 4.1028
H 1.1721 -0.9043 -2.3327
H 1.5914 -1.3872 1.3655
C 2.4087 -2.8200 -0.0028
C -3.4623 1.6529 -0.2206
C -4.2549 2.5414 0.4539
C -0.9023 -0.9185 0.6204
H 3.1088 -2.0797 -3.3253
H -0.1694 -2.8847 0.4264
C 0.0504 -1.9013 0.0021
H 2.7856 0.4594 -3.7293
H -0.1403 -1.9637 -1.0690
C -3.3812 1.8144 2.6045
H 3.5737 0.9331 -2.2326
H -1.6000 0.0310 3.6640
H -1.7276 -0.1995 -1.2080
C -1.7410 -0.1332 -0.1286
C 2.5506 -3.1010 -1.4986
H 3.1634 -0.3295 -0.1340
C 2.6204 0.6129 -2.6617
H 3.2188 -3.9498 -1.6520
H -4.9208 3.1959 -0.0912
C 1.5294 -1.5978 0.2942
C 1.5401 1.6857 -2.4481
H -3.4830 1.5930 -1.3003
O 0.7034 1.3890 -1.3389
H 1.9944 2.6732 -2.3096
H -3.6287 0.9687 4.5694
H 1.5809 -3.3903 -1.9129
C -2.5511 0.8837 1.9134
H 2.0059 -3.6967 0.5083
H -2.3466 2.1658 4.4602
C -1.6565 0.0102 2.5820
H -4.8477 3.3337 2.3733
H 4.0900 -1.6510 -1.9303
H 3.4040 -2.6395 0.4143
H 2.2510 1.7231 -0.0300
C -4.2128 2.6196 1.8653
C 1.4741 0.9736 -0.2240
C -2.5917 0.8006 0.5021
SMILES: Cc1cccc2cc(C[C@H]3CCC[C@@H]4CCOC[C@H]43)ncc12